Computed enthalpies of isomers (isolated molecules, 298.15 K)

C4H8FNO (±0.3 kcal/mol):

isomer	relative enthalpy (kcal/mol)
CCC(=O)NCF	6.1
CC(=O)N[C@@H](C)F	0.0

C12H12FNO (±0.2 kcal/mol):

isomer	relative enthalpy (kcal/mol)
C=C[C@@H](C=O)N/C=C\c1ccc(F)cc1	1.2
C=C[C@@H](C=O)N/C=C/c1ccc(F)cc1	0.0

C9H10BNO4 (±0.2 kcal/mol):

isomer	relative enthalpy (kcal/mol)
O=C(/C=C(/O)B(O)O)Cc1ccncc1	1.9
O=C(/C=C(\O)B(O)O)Cc1ccncc1	0.0

C9H16N6 (±0.7 kcal/mol):

isomer	relative enthalpy (kcal/mol)
NN[C@@H]1CCC[C@H](/N=N/c2c[nH]cn2)C1	18.8
CN(C)[C@@H]1Cc2nnc(NN)c(N)c2C1	12.0
Nc1nc[nH]c1/N=N/[C@@H]1CCCCNC1	0.0